# Geometry and vibrations of CS/C=C/N(C)C[SiH3], C5H13NSSi (calculated, isolated molecules, Å, at the energy minimum)

Harmonic vibrations (cm^-1): 37, 49, 93, 108, 126, 163, 196, 217, 240, 285, 316, 392, 445, 492, 495, 601, 725, 742, 774, 852, 870, 900, 932, 959, 966, 969, 973, 993, 1097, 1149, 1188, 1221, 1284, 1308, 1346, 1351, 1409, 1450, 1463, 1473, 1489, 1495, 1518, 1657, 2248, 2254, 2260, 2984, 3029, 3041, 3082, 3083, 3131, 3132, 3142, 3165, 3174
Zero-point energy: 445.8 kJ/mol
Entropy at 298.15 K (vibrations below 60 cm^-1 counted as 60): 449.0 J/(mol K)
Rotational constants (GHz): 2.440, 0.597, 0.539

21
C5H13NSSi
C 2.95 0.58 2.24
S 1.29 1.15 2.68
C 0.32 0.10 1.65
C -0.44 0.63 0.68
N -1.39 -0.02 -0.08
C -1.48 -1.46 0.07
C -1.66 0.51 -1.41
Si -0.37 0.09 -2.73
H 3.05 -0.48 2.44
H 3.65 1.13 2.87
H 3.16 0.79 1.20
H 0.29 -0.95 1.90
H -0.36 1.69 0.46
H -1.67 -1.70 1.11
H -2.32 -1.82 -0.53
H -0.57 -1.98 -0.25
H -1.73 1.60 -1.33
H -2.64 0.16 -1.73
H -0.29 -1.37 -2.94
H -0.75 0.74 -4.00
H 0.96 0.58 -2.30